Distorted molecules, computed positions (Å) and forces (eV/Å, ±0.009). Atoms in the order of the SMILES, hydrogens last

# CC(=O)NCC(O)O

Energy above the relaxed shape: 1.202 eV

Positions:
C1 2.349 -0.604 1.039
C2 1.175 -0.742 0.146
O3 0.475 -1.714 -0.066
N4 0.609 0.431 -0.242
C5 -0.468 0.602 -1.169
C6 -1.790 0.516 -0.504
O7 -1.753 1.170 0.696
O8 -2.160 -0.861 -0.294
H9 3.179 -1.242 0.490
H10 2.656 0.379 1.266
H11 2.113 -1.153 2.023
H12 1.013 1.334 0.101
H13 -0.436 0.015 -1.959
H14 -0.472 1.603 -1.561
H15 -2.628 0.799 -1.074
H16 -2.495 0.922 1.245
H17 -1.320 -1.422 -0.139

Forces:
C1 1.359 -4.228 0.128
C2 -3.068 2.204 0.531
O3 1.045 -2.223 -0.187
N4 2.273 2.882 0.222
C5 -0.594 3.235 3.064
C6 -1.059 -3.577 1.118
O7 0.742 1.266 0.872
O8 1.680 -0.942 0.329
H9 -1.239 1.465 1.390
H10 0.354 1.027 -0.121
H11 0.385 0.768 -1.573
H12 -0.433 -1.610 -0.542
H13 0.302 -3.179 -3.405
H14 0.706 0.669 -0.110
H15 -0.683 1.108 -1.202
H16 -0.234 -0.239 -0.208
H17 -1.539 1.375 -0.305

# C[S@@](=O)[C@@H](CN)Cc1ccco1

Energy above the relaxed shape: 1.190 eV

Positions:
C1 -1.995 -0.674 -0.730
S2 -1.685 0.204 0.832
O3 -1.339 -0.771 1.835
C4 -0.076 1.094 0.471
C5 -0.019 2.286 1.260
N6 -1.149 3.298 0.983
C7 1.090 0.166 0.653
C8 1.259 -0.930 -0.257
C9 1.304 -2.272 -0.087
C10 1.354 -2.820 -1.472
C11 1.324 -1.772 -2.330
O12 1.322 -0.616 -1.588
H13 -1.097 -1.340 -0.890
H14 -2.933 -1.307 -0.568
H15 -2.053 0.037 -1.479
H16 -0.232 1.370 -0.546
H17 -0.047 1.981 2.324
H18 0.850 2.742 1.099
H19 -2.119 2.914 1.224
H20 -1.001 4.168 1.473
H21 2.035 0.769 0.704
H22 0.989 -0.294 1.689
H23 1.055 -2.844 0.860
H24 1.436 -3.878 -1.757
H25 1.499 -1.567 -3.376

Forces:
C1 0.816 -2.638 1.999
S2 -0.437 1.746 -1.251
O3 0.353 -1.932 1.872
C4 -1.627 -2.174 -2.305
C5 -4.724 1.120 3.296
N6 -0.504 -2.011 -0.212
C7 1.039 0.779 3.025
C8 -0.101 -1.095 -1.439
C9 -0.882 -1.442 -0.579
C10 0.036 -0.797 0.793
C11 0.760 0.658 1.122
O12 -0.240 0.492 -0.043
H13 -1.123 0.507 0.014
H14 1.299 1.079 -0.322
H15 -0.462 1.280 -1.615
H16 0.229 0.243 -1.117
H17 0.160 0.212 -0.151
H18 3.472 2.121 -0.673
H19 2.181 0.683 -0.225
H20 0.038 -0.196 0.194
H21 -0.697 -0.271 -0.140
H22 0.118 0.509 -1.132
H23 0.703 0.938 -1.450
H24 -0.161 0.707 0.252
H25 -0.248 -0.520 0.081